Computed positions (bohr), relaxed molecules. Atoms in no particular order

19
C6H9NO3
O -1.548 1.004 5.284
H -1.275 4.020 0.391
H -0.081 0.183 4.470
H 4.159 -3.511 2.824
C -1.875 2.088 0.798
H -3.471 1.774 -0.463
H -0.621 -1.918 -6.028
H 3.070 -3.783 -0.320
H 2.746 -0.296 -3.145
C -2.923 2.091 3.487
H -3.028 -1.342 -3.584
C -1.180 -0.903 -4.344
C 0.795 0.034 -2.629
N 1.542 -0.762 1.840
O -0.515 1.699 -4.294
C 3.607 -2.451 1.159
O -4.905 3.112 3.918
C 0.263 0.340 0.123
H 5.241 -1.371 0.517

SMILES: C/N=C(/CC(=O)O)[C@H]1CO1

---

29
C11H14N2O2
H -4.875 2.533 -0.136
H 1.419 2.284 2.335
H -0.101 -6.262 4.345
H 0.062 -1.555 4.330
C -0.969 5.418 -1.119
C 1.965 -2.677 -1.669
C -1.091 6.472 -3.408
H -0.902 8.964 0.832
C -1.086 2.582 -0.846
O 1.618 -10.399 -1.421
C 0.469 -5.226 2.685
C 0.570 -2.603 2.651
C 1.310 -1.296 0.485
H -3.429 -0.004 0.820
C -0.724 6.959 1.249
C 1.126 -6.526 0.508
H -1.011 8.500 -3.650
H 2.948 2.219 -0.634
H 2.556 -1.685 -3.357
H -2.165 6.421 2.615
N 1.020 -9.296 0.519
C 1.881 -5.296 -1.678
C 1.309 1.541 0.418
H 1.107 6.651 2.142
O 0.336 -10.336 2.466
H 2.387 -6.383 -3.326
H -1.272 5.327 -5.093
H -1.180 1.777 -2.756
N -3.274 1.899 0.700

SMILES: C=C(C)[C@H](N)Cc1ccc([N+](=O)[O-])cc1